## Calculated reaction enthalpies from bond strengths (isolated molecules, 298.15 K, bond dissociation enthalpies in kJ/mol, ±3 kJ/mol)

CS(=O)(=O)c1cc2cccc(Cl)c2[nH]1 + hydrogen bromide (Br) -> CS(=O)(=O)c1cc2cccc(Br)c2[nH]1 + hydrogen chloride (Cl); broken C-Cl in CS(=O)(=O)c1cc2cccc(Cl)c2[nH]1 411.7, Br-H in hydrogen bromide (Br) 364.7; formed C-Br in CS(=O)(=O)c1cc2cccc(Br)c2[nH]1 351.5, Cl-H in hydrogen chloride (Cl) 431.1; ΔH 776.4 - 782.6 = -6.2 kJ/mol

CS(=O)(=O)c1cc2cccc(N)c2[nH]1 + hydrogen bromide (Br) -> NBr + CS(=O)(=O)c1cc2ccccc2[nH]1; broken N-C in CS(=O)(=O)c1cc2cccc(N)c2[nH]1 437.6, Br-H in hydrogen bromide (Br) 364.7; formed N-Br in NBr 217.8, C-H in CS(=O)(=O)c1cc2ccccc2[nH]1 477.2; ΔH 802.3 - 695.0 = 107.3 kJ/mol

CS(=O)(=O)c1cc2cccc(O)c2[nH]1 + methane (C) -> COc1cccc2cc(S(C)(=O)=O)[nH]c12 + hydrogen ([H][H]); broken O-H in CS(=O)(=O)c1cc2cccc(O)c2[nH]1 340.8, C-H in methane (C) 438.0; formed O-C in COc1cccc2cc(S(C)(=O)=O)[nH]c12 249.2, H-H in hydrogen ([H][H]) 435.4; ΔH 778.8 - 684.6 = 94.2 kJ/mol